Electron affinities of radicals (calculated, gas phase, 298.15 K, ±2 kJ/mol):

radical: anion | electron affinity (kJ/mol)
C#CCCC(=O)CC[NH]: C#CCCC(=O)CC[NH-] | 126.8
C#CC[CH]C(=O)CCN: C#CC[CH-]C(=O)CCN | 203.1
C#CCCC(=O)[CH]CN: C#CCCC(=O)[CH-]CN | 208.0
C#C[CH]C(=O)CO[N+](=O)[O-]: C#C[CH-]C(=O)CO[N+](=O)[O-] | 257.0
[C]#CCCC(=O)CCN: [C-]#CCCC(=O)CCN | 311.2
[C]#CCC(=O)CO[N+](=O)[O-]: [C-]#CCC(=O)CO[N+](=O)[O-] | 357.3